**Conformers, calculated (isolated molecules, atoms numbered as in the SMILES, hydrogens last, machine-learned potential, ±0.4 kJ/mol)**

**CCCC(=O)CC(N)=O**

| conformer | shape | ΔE (kJ/mol) |
| --- | --- | --- |
| 1 | C1-C2-C3-C4 73°; C2-C3-C4-O5 6°; C3-C4-C6-C7 136°; C4-C6-C7-N8 46°; C6-C7-N8-H19 -17°; hydrogen bond N8-H···O5 2.03 Å | 0.00 |
| 2 | C1-C2-C3-C4 -63°; C2-C3-C4-O5 114°; C3-C4-C6-C7 110°; C4-C6-C7-N8 57°; C6-C7-N8-H19 -15°; hydrogen bond N8-H···O5 2.19 Å | 0.30 |
| 3 | C1-C2-C3-C4 178°; C2-C3-C4-O5 109°; C3-C4-C6-C7 110°; C4-C6-C7-N8 57°; C6-C7-N8-H19 -172°; hydrogen bond N8-H···O5 2.18 Å | 1.66 |
| 4 | C1-C2-C3-C4 180°; C2-C3-C4-O5 -115°; C3-C4-C6-C7 146°; C4-C6-C7-N8 39°; C6-C7-N8-H19 -174°; hydrogen bond N8-H···O5 1.99 Å | 2.97 |

**CCCC(=O)CC1CC1**

| conformer | shape | ΔE (kJ/mol) |
| --- | --- | --- |
| 1 | C1-C2-C3-C4 70°; C2-C3-C4-O5 16°; C3-C4-C6-C7 -164°; C4-C6-C7-C8 159° | 0.00 |
| 2 | C1-C2-C3-C4 71°; C2-C3-C4-O5 12°; C3-C4-C6-C7 85°; C4-C6-C7-C8 -90° | 0.65 |
| 3 | C1-C2-C3-C4 -71°; C2-C3-C4-O5 -10°; C3-C4-C6-C7 -177°; C4-C6-C7-C8 89° | 0.82 |
| 4 | C1-C2-C3-C4 -70°; C2-C3-C4-O5 -15°; C3-C4-C6-C7 54°; C4-C6-C7-C8 145° | 1.31 |

**CCCC(=O)CCC#N**

| conformer | shape | ΔE (kJ/mol) |
| --- | --- | --- |
| 1 | C1-C2-C3-C4 71°; C2-C3-C4-O5 14°; C3-C4-C6-C7 -173°; C4-C6-C7-C8 -180° | 0.00 |
| 2 | C1-C2-C3-C4 180°; C2-C3-C4-O5 0°; C3-C4-C6-C7 180°; C4-C6-C7-C8 -179° | 0.25 |
| 3 | C1-C2-C3-C4 -71°; C2-C3-C4-O5 -14°; C3-C4-C6-C7 159°; C4-C6-C7-C8 -70° | 2.44 |
| 4 | C1-C2-C3-C4 -179°; C2-C3-C4-O5 5°; C3-C4-C6-C7 -160°; C4-C6-C7-C8 69° | 2.92 |
| 5 | C1-C2-C3-C4 -179°; C2-C3-C4-O5 91°; C3-C4-C6-C7 174°; C4-C6-C7-C8 -179° | 3.17 |

**CCCC(=O)CCCO**

| conformer | shape | ΔE (kJ/mol) |
| --- | --- | --- |
| 1 | C1-C2-C3-C4 -69°; C2-C3-C4-O5 -17°; C3-C4-C6-C7 167°; C4-C6-C7-C8 -80°; C6-C7-C8-O9 50°; hydrogen bond O9-H···O5 2.20 Å | 0.00 |
| 2 | C1-C2-C3-C4 71°; C2-C3-C4-O5 17°; C3-C4-C6-C7 -171°; C4-C6-C7-C8 -86°; C6-C7-C8-O9 51°; hydrogen bond O9-H···O5 2.03 Å | 0.49 |
| 3 | C1-C2-C3-C4 -179°; C2-C3-C4-O5 -3°; C3-C4-C6-C7 173°; C4-C6-C7-C8 -81°; C6-C7-C8-O9 50°; hydrogen bond O9-H···O5 2.15 Å | 0.70 |
| 4 | C1-C2-C3-C4 -63°; C2-C3-C4-O5 99°; C3-C4-C6-C7 170°; C4-C6-C7-C8 -81°; C6-C7-C8-O9 52°; hydrogen bond O9-H···O5 2.17 Å | 2.15 |
| 5 | C1-C2-C3-C4 -72°; C2-C3-C4-O5 -11°; C3-C4-C6-C7 -172°; C4-C6-C7-C8 -68°; C6-C7-C8-O9 89°; hydrogen bond O9-H···O5 1.88 Å | 3.57 |

**CCCC(=O)CCN**

| conformer | shape | ΔE (kJ/mol) |
| --- | --- | --- |
| 1 | C1-C2-C3-C4 70°; C2-C3-C4-O5 15°; C3-C4-C6-C7 -172°; C4-C6-C7-N8 65°; C6-C7-N8-H20 169° | 0.00 |
| 2 | C1-C2-C3-C4 71°; C2-C3-C4-O5 15°; C3-C4-C6-C7 -177°; C4-C6-C7-N8 -67°; C6-C7-N8-H20 73° | 0.42 |
| 3 | C1-C2-C3-C4 -180°; C2-C3-C4-O5 4°; C3-C4-C6-C7 -175°; C4-C6-C7-N8 66°; C6-C7-N8-H20 170° | 0.45 |
| 4 | C1-C2-C3-C4 -63°; C2-C3-C4-O5 99°; C3-C4-C6-C7 166°; C4-C6-C7-N8 -63°; C6-C7-N8-H20 76° | 3.30 |
| 5 | C1-C2-C3-C4 71°; C2-C3-C4-O5 16°; C3-C4-C6-C7 -175°; C4-C6-C7-N8 -67°; C6-C7-N8-H20 -59° | 4.09 |

**CCCC(=O)COC**

| conformer | shape | ΔE (kJ/mol) |
| --- | --- | --- |
| 1 | C1-C2-C3-C4 -180°; C2-C3-C4-O5 -1°; C3-C4-C6-O7 1°; C4-C6-O7-C8 180° | 0.00 |
| 2 | C1-C2-C3-C4 -72°; C2-C3-C4-O5 -9°; C3-C4-C6-O7 12°; C4-C6-O7-C8 -179° | 0.29 |
| 3 | C1-C2-C3-C4 70°; C2-C3-C4-O5 17°; C3-C4-C6-O7 37°; C4-C6-O7-C8 72° | 2.35 |
| 4 | C1-C2-C3-C4 -180°; C2-C3-C4-O5 107°; C3-C4-C6-O7 -22°; C4-C6-O7-C8 176° | 2.49 |
| 5 | C1-C2-C3-C4 179°; C2-C3-C4-O5 -1°; C3-C4-C6-O7 175°; C4-C6-O7-C8 75° | 4.74 |